Computed conformers (gas phase, atoms numbered as in the SMILES, hydrogens last, machine-learned potential, ±0.004 eV)

O=[N+]([O-])c1nsc(N(O)CC(F)(F)F)n1:

conformer	shape	ΔE (eV)
1	O1-N2-C4-N5 166°; S6-C7-N8-O9 -19°; C7-N8-O9-H16 129°; C7-N8-C10-C11 -144°; N8-C10-C11-F12 66°	0.000
2	O1-N2-C4-N5 178°; S6-C7-N8-O9 -15°; C7-N8-O9-H16 118°; C7-N8-C10-C11 76°; N8-C10-C11-F12 77°	0.082
3	O1-N2-C4-N5 -174°; S6-C7-N8-O9 -172°; C7-N8-O9-H16 -11°; C7-N8-C10-C11 109°; N8-C10-C11-F12 -61°; hydrogen bond O9-H···N15 2.04 Å	0.221
4	O1-N2-C4-N5 -4°; S6-C7-N8-O9 173°; C7-N8-O9-H16 8°; C7-N8-C10-C11 78°; N8-C10-C11-F12 65°; hydrogen bond O9-H···N15 2.02 Å	0.233

O=[N+]([O-])c1nsnc1NCCO:

conformer	shape	ΔE (eV)
1	O1-N2-C4-N5 175°; N7-C8-N9-C10 -12°; C8-N9-C10-C11 171°; N9-C10-C11-O12 58°; C10-C11-O12-H18 -173°; hydrogen bond N9-H···O1 2.08 Å	0.000
2	O1-N2-C4-N5 -176°; N7-C8-N9-C10 12°; C8-N9-C10-C11 80°; N9-C10-C11-O12 63°; C10-C11-O12-H18 -172°; hydrogen bond N9-H···O1 2.06 Å	0.004
3	O1-N2-C4-N5 175°; N7-C8-N9-C10 -10°; C8-N9-C10-C11 174°; N9-C10-C11-O12 56°; C10-C11-O12-H18 71°; hydrogen bond N9-H···O1 2.08 Å	0.020
4	O1-N2-C4-N5 -180°; N7-C8-N9-C10 -10°; C8-N9-C10-C11 72°; N9-C10-C11-O12 -90°; C10-C11-O12-H18 48°; hydrogen bond N9-H···O1 2.02 Å; hydrogen bond O12-H···N7 2.00 Å	0.022
5	O1-N2-C4-N5 4°; N7-C8-N9-C10 12°; C8-N9-C10-C11 -158°; N9-C10-C11-O12 65°; C10-C11-O12-H18 -51°; hydrogen bond N9-H···O3 2.04 Å	0.046

O=[N+]([O-])c1sccc1[C@@H](F)C(O)O:

conformer	shape	ΔE (eV)
1	O1-N2-C4-S5 5°; C7-C8-C9-F10 -22°; C8-C9-C11-O12 -172°; C9-C11-O12-H18 53°; C9-C11-O13-H19 -176°	0.000
2	O1-N2-C4-S5 -175°; C7-C8-C9-F10 -26°; C8-C9-C11-O12 48°; C9-C11-O12-H18 54°; C9-C11-O13-H19 175°; hydrogen bond O12-H···O1 2.09 Å	0.025
3	O1-N2-C4-S5 12°; C7-C8-C9-F10 -28°; C8-C9-C11-O12 91°; C9-C11-O12-H18 -36°; C9-C11-O13-H19 -178°; hydrogen bond O12-H···O3 1.95 Å	0.073
4	O1-N2-C4-S5 179°; C7-C8-C9-F10 -14°; C8-C9-C11-O12 -3°; C9-C11-O12-H18 179°; C9-C11-O13-H19 -59°; hydrogen bond O13-H···O1 2.02 Å	0.080

OB(O)C#C[C@@H]1CCCCCO1:

conformer	shape	ΔE (eV)
1	H13-O1-B2-O3 -180°; O1-B2-O3-H14 -180°	0.000
2	H13-O1-B2-O3 0°; O1-B2-O3-H14 -180°	0.012
3	H13-O1-B2-O3 -179°; O1-B2-O3-H14 180°	0.017
4	H13-O1-B2-O3 0°; O1-B2-O3-H14 0°	0.176
5	H13-O1-B2-O3 -1°; O1-B2-O3-H14 0°	0.233

OB(O)C#C[C@@H]1CCCc2cnncc21:

conformer	shape	ΔE (eV)
1	H16-O1-B2-O3 179°; O1-B2-O3-H17 -180°	0.000
2	H16-O1-B2-O3 179°; O1-B2-O3-H17 180°	0.002
3	H16-O1-B2-O3 0°; O1-B2-O3-H17 0°	0.132
4	H16-O1-B2-O3 0°; O1-B2-O3-H17 0°	0.133
5	H16-O1-B2-O3 1°; O1-B2-O3-H17 -1°	0.136

OB(O)C#Cc1nc(C(F)F)ns1:

conformer	shape	ΔE (eV)
1	H14-O1-B2-O3 0°; O1-B2-O3-H15 -180°; N7-C8-C9-F10 60°	0.000
2	H14-O1-B2-O3 180°; O1-B2-O3-H15 -180°; N7-C8-C9-F10 58°	0.019
3	H14-O1-B2-O3 180°; O1-B2-O3-H15 -180°; N7-C8-C9-F10 -142°	0.049
4	H14-O1-B2-O3 180°; O1-B2-O3-H15 -180°; N7-C8-C9-F10 122°	0.052
5	H14-O1-B2-O3 0°; O1-B2-O3-H15 -1°; N7-C8-C9-F10 -60°	0.140